Calculated positions (nm) and forces (kJ/mol/nm, ±9), distorted molecules. Atoms in the order of the SMILES, hydrogens last

N#C[C@H]1CCC=C[C@@H]1C1CC1

Energy above the relaxed shape: 453.5 kJ/mol

{"atoms": ["N", "C", "C", "C", "C", "C", "C", "C", "C", "C", "C", "H", "H", "H", "H", "H", "H", "H", "H", "H", "H", "H", "H", "H"],
 "positions": [[0.0588, 0.2909, -0.1524], [0.013, 0.2125, -0.1011], [-0.0619, 0.0838, -0.0569], [-0.1388, 0.0191, -0.1642], [-0.2271, -0.0928, -0.1113], [-0.149, -0.1863, -0.0382], [-0.0402, -0.161, 0.0208], [0.0342, -0.0096, -0.009], [0.0942, 0.0223, 0.1421], [0.2186, 0.1366, 0.1292], [0.2311, -0.0294, 0.1828], [-0.1304, 0.116, 0.0225], [-0.1962, 0.0977, -0.2214], [-0.0747, -0.0129, -0.2473], [-0.3335, -0.0456, -0.0786], [-0.2669, -0.1454, -0.2029], [-0.1968, -0.2712, -0.0187], [0.015, -0.2291, 0.0911], [0.1184, -0.037, -0.0628], [0.0137, 0.0424, 0.2066], [0.2261, 0.2102, 0.1948], [0.2684, 0.1611, 0.0299], [0.2351, -0.0289, 0.2888], [0.2876, -0.099, 0.1155]],
 "forces": [[8305.0, 14179.0, -8784.0], [-9475.0, -15646.0, 8629.0], [542.0, 3471.0, -52.0], [-1564.0, 1557.0, -2899.0], [-3062.0, 2254.0, -3718.0], [-2409.0, 441.0, 234.0], [5610.0, 3219.0, 1473.0], [568.0, -4896.0, 6848.0], [2426.0, 1970.0, -4764.0], [-1011.0, -6599.0, -2799.0], [-1150.0, 2950.0, -1939.0], [130.0, -171.0, 32.0], [-39.0, -681.0, 851.0], [301.0, -479.0, 547.0], [2507.0, -1209.0, 463.0], [439.0, 324.0, 597.0], [-1656.0, -3600.0, 751.0], [-560.0, 685.0, -1008.0], [1313.0, 111.0, -1663.0], [-472.0, 162.0, 1219.0], [245.0, 2596.0, 3125.0], [-1126.0, -793.0, 1192.0], [762.0, -587.0, 654.0], [-624.0, 740.0, 1013.0]]}

CO/C(CCN)=N/CCCO

Energy above the relaxed shape: 38.2 kJ/mol

{"atoms": ["C", "O", "C", "C", "C", "N", "N", "C", "C", "C", "O", "H", "H", "H", "H", "H", "H", "H", "H", "H", "H", "H", "H", "H", "H", "H", "H"],
 "positions": [[0.2744, 0.0832, -0.094], [0.1918, -0.0248, -0.1108], [0.1055, -0.0532, -0.0023], [0.024, -0.1707, -0.0393], [-0.0387, -0.162, -0.1781], [-0.1166, -0.041, -0.1965], [0.1049, 0.0197, 0.0969], [0.0116, -0.0037, 0.2068], [-0.0833, 0.1177, 0.219], [-0.1662, 0.14, 0.0948], [-0.2367, 0.0238, 0.0627], [0.2224, 0.1778, -0.0746], [0.3387, 0.0888, -0.1784], [0.3386, 0.0681, -0.001], [-0.0583, -0.1826, 0.0331], [0.086, -0.2577, -0.0356], [-0.1069, -0.2483, -0.1934], [0.0361, -0.1739, -0.2594], [-0.171, -0.0467, -0.278], [-0.0487, 0.035, -0.2083], [0.0731, -0.0092, 0.2982], [-0.0442, -0.094, 0.1971], [-0.1515, 0.099, 0.3014], [-0.0298, 0.208, 0.2402], [-0.1034, 0.1696, 0.0156], [-0.2333, 0.2244, 0.1123], [-0.2167, -0.0005, -0.032]],
 "forces": [[1482.0, 950.0, 2487.0], [-1711.0, -1214.0, 641.0], [820.0, -222.0, -2666.0], [-1352.0, -172.0, 54.0], [4.0, -1186.0, -1030.0], [1109.0, 859.0, 1442.0], [-98.0, 990.0, 1610.0], [758.0, 1461.0, 390.0], [-119.0, -961.0, -85.0], [-368.0, 61.0, 851.0], [-284.0, -743.0, -1221.0], [-117.0, -207.0, -301.0], [337.0, 119.0, -731.0], [-574.0, 201.0, -1050.0], [443.0, 7.0, -287.0], [393.0, -644.0, 46.0], [298.0, 408.0, 380.0], [-60.0, 136.0, 628.0], [-686.0, -14.0, -1174.0], [-553.0, -174.0, -55.0], [-303.0, -50.0, -285.0], [-455.0, -580.0, -37.0], [-69.0, -61.0, 238.0], [517.0, 451.0, 196.0], [896.0, 292.0, -1119.0], [-214.0, -51.0, 48.0], [-94.0, 344.0, 1029.0]]}

COCSC(=O)CC#N

Energy above the relaxed shape: 14.9 kJ/mol

{"atoms": ["C", "O", "C", "S", "C", "O", "C", "C", "N", "H", "H", "H", "H", "H", "H", "H"],
 "positions": [[0.1823, -0.1261, 0.108], [0.14, -0.0327, 0.2058], [0.084, 0.0821, 0.1517], [-0.0829, 0.0571, 0.0812], [-0.042, 0.0467, -0.0901], [0.0692, 0.0565, -0.1357], [-0.1596, 0.0226, -0.1846], [-0.2918, 0.0211, -0.1229], [-0.397, 0.02, -0.075], [0.2521, -0.08, 0.038], [0.0969, -0.1655, 0.0525], [0.2269, -0.2005, 0.1573], [0.1447, 0.1249, 0.0717], [0.0704, 0.1531, 0.2328], [-0.1556, 0.1001, -0.261], [-0.1415, -0.0728, -0.234]],
 "forces": [[-1576.0, 2618.0, -1771.0], [-42.0, 89.0, -11.0], [11.0, -1.0, 16.0], [-15.0, -6.0, 10.0], [-8.0, 3.0, 12.0], [21.0, -1.0, -16.0], [1.0, 19.0, -3.0], [-21.0, 2.0, 10.0], [17.0, -2.0, -9.0], [-35.0, 29.0, -35.0], [-15.0, 40.0, -42.0], [1662.0, -2764.0, 1840.0], [-4.0, -2.0, 9.0], [3.0, -9.0, -9.0], [0.0, -9.0, 8.0], [-1.0, -8.0, -6.0]]}

C=CC(=S)C[N+](=O)[O-]

Energy above the relaxed shape: 24.0 kJ/mol

{"atoms": ["C", "C", "C", "S", "C", "N", "O", "O", "H", "H", "H", "H", "H"],
 "positions": [[0.0861, -0.1389, 0.0715], [0.112, -0.0086, 0.0895], [0.0219, 0.1011, 0.0537], [0.0484, 0.252, 0.0968], [-0.1072, 0.0665, -0.0157], [-0.0759, -0.002, -0.1555], [0.0133, 0.052, -0.2232], [-0.1333, -0.103, -0.1796], [-0.0042, -0.1768, 0.0309], [0.1595, -0.2117, 0.1072], [0.2055, 0.0272, 0.1351], [-0.1621, 0.1513, -0.044], [-0.1661, -0.0127, 0.037]],
 "forces": [[1087.0, 37.0, 789.0], [391.0, 535.0, 45.0], [-651.0, -1378.0, -251.0], [380.0, 1334.0, 360.0], [592.0, -2342.0, -801.0], [2094.0, 2271.0, 1237.0], [-1177.0, -535.0, 542.0], [-983.0, -1487.0, -737.0], [-602.0, -199.0, -367.0], [-321.0, 206.0, -254.0], [-422.0, -418.0, -215.0], [-777.0, 1070.0, 4.0], [390.0, 907.0, -356.0]]}

OB(O)CC[C@H](Cl)CF

Energy above the relaxed shape: 658.5 kJ/mol

{"atoms": ["O", "B", "O", "C", "C", "C", "Cl", "C", "F", "H", "H", "H", "H", "H", "H", "H", "H", "H"],
 "positions": [[0.1144, -0.0916, 0.1566], [0.0863, -0.1523, 0.0589], [0.1691, -0.2595, 0.0165], [-0.0595, -0.0999, -0.0045], [-0.1027, 0.0238, 0.0459], [-0.0197, 0.14, 0.0163], [-0.1032, 0.2927, 0.0475], [-0.0107, 0.1591, -0.1274], [0.0914, 0.0622, -0.1909], [0.2119, -0.1256, 0.2228], [0.1292, -0.2823, -0.0678], [-0.1551, -0.1965, 0.0489], [-0.0586, -0.1252, -0.1097], [-0.2234, 0.0497, -0.0005], [-0.1395, 0.0207, 0.1544], [0.0597, 0.1457, 0.0786], [-0.0806, 0.1729, -0.1954], [0.07, 0.2548, -0.184]],
 "forces": [[7034.0, 4743.0, 12823.0], [-2739.0, -5868.0, -8479.0], [-1590.0, 1171.0, -457.0], [286.0, -7259.0, 1000.0], [-7125.0, 2394.0, 1496.0], [-2743.0, 1059.0, -1538.0], [-924.0, 959.0, 964.0], [10279.0, 1748.0, -2698.0], [-1843.0, -92.0, 1011.0], [-4283.0, 1310.0, -3291.0], [415.0, -616.0, -221.0], [2765.0, 2466.0, -1539.0], [-476.0, 633.0, -308.0], [3228.0, -507.0, 788.0], [1264.0, -7.0, -1197.0], [3035.0, -43.0, 962.0], [-4145.0, -426.0, -2065.0], [-2437.0, -1666.0, 2749.0]]}

N/C=C/[C@H]1C[C@@H]1c1ccncc1

Energy above the relaxed shape: 52.2 kJ/mol

{"atoms": ["N", "C", "C", "C", "C", "C", "C", "C", "C", "N", "C", "C", "H", "H", "H", "H", "H", "H", "H", "H", "H", "H", "H", "H"],
 "positions": [[-0.0971, 0.268, -0.362], [-0.0594, 0.2353, -0.2319], [0.0062, 0.1249, -0.1949], [0.0337, 0.0889, -0.0541], [-0.0549, 0.1344, 0.0571], [-0.0558, -0.0113, 0.0171], [0.0078, -0.1015, 0.1051], [-0.0504, -0.2432, 0.1083], [0.0065, -0.3391, 0.1909], [0.1116, -0.3164, 0.2701], [0.162, -0.1927, 0.2673], [0.112, -0.0899, 0.1884], [-0.0477, 0.2172, -0.4336], [-0.0978, 0.3667, -0.3812], [-0.0937, 0.3057, -0.1571], [0.0415, 0.056, -0.2711], [0.1386, 0.0779, -0.0284], [-0.0095, 0.1589, 0.1521], [-0.1428, 0.1918, 0.0323], [-0.1419, -0.0436, -0.0397], [-0.1356, -0.2687, 0.0466], [-0.0342, -0.4393, 0.1936], [0.247, -0.1747, 0.3318], [0.159, 0.0074, 0.1926]],
 "forces": [[14.0, -42.0, -11.0], [-16.0, 26.0, -5.0], [-1.0, -12.0, 11.0], [-43.0, 319.0, -124.0], [-26.0, 293.0, -209.0], [-136.0, 1779.0, -750.0], [-2705.0, -6490.0, 136.0], [1266.0, 2244.0, 234.0], [-575.0, 526.0, -676.0], [665.0, 551.0, 354.0], [-255.0, -932.0, 139.0], [1468.0, 1779.0, 574.0], [-5.0, 5.0, 12.0], [-7.0, 32.0, -6.0], [1.0, -3.0, 0.0], [2.0, 3.0, 7.0], [-31.0, -35.0, -13.0], [-26.0, -39.0, -1.0], [16.0, 11.0, -15.0], [79.0, -188.0, 143.0], [19.0, 108.0, -24.0], [-32.0, -15.0, -20.0], [-13.0, 33.0, -28.0], [341.0, 47.0, 271.0]]}

C/N=C(/CCF)N(C)C

Energy above the relaxed shape: 124.9 kJ/mol

{"atoms": ["C", "N", "C", "C", "C", "F", "N", "C", "C", "H", "H", "H", "H", "H", "H", "H", "H", "H", "H", "H", "H", "H"],
 "positions": [[-0.2263, -0.0358, -0.113], [-0.1339, 0.0588, -0.0371], [-0.0201, 0.0219, 0.017], [0.0478, 0.116, 0.0976], [-0.0174, 0.2545, 0.1094], [0.0588, 0.3318, 0.2007], [0.0324, -0.1024, -0.0003], [0.0642, -0.1345, -0.1482], [0.1335, -0.1519, 0.0854], [-0.321, -0.014, -0.0836], [-0.1935, -0.1356, -0.0931], [-0.1988, -0.0224, -0.2229], [0.1473, 0.1317, 0.0632], [0.057, 0.0778, 0.2043], [-0.0205, 0.2922, 0.0091], [-0.1159, 0.2464, 0.1504], [-0.008, -0.0998, -0.2122], [0.073, -0.2446, -0.1615], [0.1679, -0.0863, -0.1701], [0.0935, -0.1429, 0.1846], [0.1465, -0.2584, 0.0566], [0.2221, -0.1076, 0.0755]],
 "forces": [[5516.0, 717.0, -1155.0], [54.0, -219.0, 198.0], [-3941.0, -511.0, -2396.0], [666.0, 1935.0, 3641.0], [670.0, -1151.0, 508.0], [-357.0, -356.0, -1017.0], [-67.0, -1401.0, -3447.0], [3040.0, -505.0, 2825.0], [-2958.0, -2765.0, 239.0], [-2577.0, 545.0, 333.0], [-348.0, -923.0, 409.0], [-1103.0, 148.0, 1181.0], [1002.0, 10.0, -250.0], [45.0, 246.0, -1101.0], [47.0, 997.0, -140.0], [-512.0, 77.0, 80.0], [-1496.0, 995.0, -1233.0], [-8.0, 728.0, 284.0], [-1636.0, -764.0, 58.0], [334.0, -275.0, 646.0], [-28.0, 481.0, 595.0], [3654.0, 1990.0, -256.0]]}

CS[C@H]1C(=O)NC(=O)[C@H]1C1CCC1

Energy above the relaxed shape: 344.7 kJ/mol

{"atoms": ["C", "S", "C", "C", "O", "N", "C", "O", "C", "C", "C", "C", "C", "H", "H", "H", "H", "H", "H", "H", "H", "H", "H", "H", "H", "H"],
 "positions": [[0.142, -0.0932, -0.3165], [0.0611, -0.1121, -0.1617], [0.0207, 0.0435, -0.1269], [-0.09, 0.0811, -0.2164], [-0.0842, 0.1422, -0.3254], [-0.2149, 0.0852, -0.1445], [-0.2032, 0.056, -0.0202], [-0.2901, 0.0221, 0.0649], [-0.0536, 0.0651, 0.0111], [0.0028, -0.0376, 0.1065], [0.1451, -0.0225, 0.1672], [0.0901, -0.0582, 0.3194], [-0.0459, -0.0143, 0.2627], [0.2175, -0.0252, -0.3121], [0.0572, -0.0372, -0.3806], [0.1557, -0.1902, -0.3476], [0.0937, 0.1227, -0.1393], [-0.3071, 0.0914, -0.199], [-0.0474, 0.1709, 0.057], [-0.0182, -0.1363, 0.0957], [0.1987, -0.0994, 0.1189], [0.1674, 0.0769, 0.1556], [0.1194, 0.006, 0.393], [0.0825, -0.157, 0.3437], [-0.144, -0.0626, 0.3008], [-0.0711, 0.0947, 0.2928]],
 "forces": [[-5167.0, 2204.0, -1202.0], [1284.0, -4509.0, 885.0], [-2274.0, 4887.0, 1193.0], [-1988.0, 4509.0, -2647.0], [157.0, -2284.0, 1917.0], [-1676.0, 124.0, -5505.0], [-909.0, -2680.0, 6063.0], [1782.0, 1254.0, -2345.0], [1030.0, -536.0, 613.0], [-1382.0, 3736.0, 5112.0], [-2364.0, -2835.0, 1216.0], [-1207.0, 2116.0, -4792.0], [-2704.0, 983.0, 292.0], [2575.0, 1213.0, 125.0], [1997.0, -1456.0, 667.0], [848.0, -1755.0, -1087.0], [684.0, -252.0, -94.0], [1945.0, -131.0, 1245.0], [601.0, -1414.0, -901.0], [-760.0, -2655.0, -1257.0], [1804.0, -130.0, -246.0], [1478.0, 2075.0, -22.0], [1236.0, 1164.0, 2000.0], [611.0, -2525.0, 572.0], [1618.0, 146.0, -800.0], [778.0, -1250.0, -1001.0]]}